Conformers, computed (gas phase, atoms numbered as in the SMILES, hydrogens last, ±0.4 kJ/mol)

C#CCNc1cccc(C=O)c1:

| conformer | shape | relative energy (kJ/mol) |
| --- | --- | --- |
| 1 | C2-C3-N4-C5 -61°; C3-N4-C5-C6 163°; C8-C9-C10-O11 -180° | 0.0 |
| 2 | C2-C3-N4-C5 -60°; C3-N4-C5-C6 -21°; C8-C9-C10-O11 179° | 0.6 |
| 3 | C2-C3-N4-C5 171°; C3-N4-C5-C6 -165°; C8-C9-C10-O11 179° | 0.8 |
| 4 | C2-C3-N4-C5 170°; C3-N4-C5-C6 19°; C8-C9-C10-O11 -179° | 2.8 |
| 5 | C2-C3-N4-C5 -83°; C3-N4-C5-C6 20°; C8-C9-C10-O11 -180° | 4.5 |

CC(=O)OCC(=O)c1cccc(S(C)(=O)=O)c1:

| conformer | shape | relative energy (kJ/mol) |
| --- | --- | --- |
| 1 | C1-C2-O4-C5 172°; C2-O4-C5-C6 -74°; O4-C5-C6-O7 -1°; C5-C6-C8-C9 178°; C11-C12-S13-C14 89° | 0.0 |
| 2 | C1-C2-O4-C5 -177°; C2-O4-C5-C6 62°; O4-C5-C6-O7 -161°; C5-C6-C8-C9 -159°; C11-C12-S13-C14 -97° | 0.6 |
| 3 | C1-C2-O4-C5 173°; C2-O4-C5-C6 -74°; O4-C5-C6-O7 -1°; C5-C6-C8-C9 -173°; C11-C12-S13-C14 -88° | 1.6 |
| 4 | C1-C2-O4-C5 173°; C2-O4-C5-C6 -74°; O4-C5-C6-O7 -1°; C5-C6-C8-C9 -1°; C11-C12-S13-C14 -97° | 3.3 |